Bonds broken and formed (computed, isolated molecules, 298.15 K, bond dissociation enthalpies in kJ/mol, ±2 kJ/mol)

COC1(C(N)=O)CC1 + hydrogen chloride (Cl) -> COC1(Cl)CC1 + formamide (NC=O): ΔH 60 kJ/mol
  broken: C-C in COC1(C(N)=O)CC1 397, Cl-H in hydrogen chloride (Cl) 431
  formed: C-Cl in COC1(Cl)CC1 375, C-H in formamide (NC=O) 393